**Isomers, computed (isolated molecules, 298.15 K)**

**C11H14S (±2 kJ/mol)**

isomer	relative enthalpy (kJ/mol)
C#CC[C@H](C=C)S/C=C\C1CC1	338
S[C@H](c1ccccc1)C1CCC1	33
CCc1cccc(C2CC2)c1S	30
C=CCCc1cccc(SC)c1	23
C=CC[C@H](SC)c1ccccc1	23
C=C(C)c1cccc(CSC)c1	3
CCC/C=C/c1cccc(S)c1	1
CSC/C=C/c1cccc(C)c1	0

**C10H23N3O (±3 kJ/mol)**

isomer	relative enthalpy (kJ/mol)
CC(C)(C)[C@]1(CN)COC[C@H](NN)C1	28
CC(C)[C@H]1C[C@@H](NCCO)C[C@@H]1NN	0

**C9H14SSi (±0.9 kJ/mol)**

isomer	relative enthalpy (kJ/mol)
[SiH3][C@H]1CC[C@H](c2cccs2)C1	1
[SiH3][C@H]1CC[C@@H](c2cccs2)C1	0